A relaxed molecule: calculated positions (Å); atoms in no particular order

atom x y z
N1 -2.08 -0.75 0.89
C2 0.45 -1.69 -1.19
H3 -2.96 -0.98 1.33
C4 0.11 -0.95 0.08
F5 -0.63 -1.82 -1.98
C6 -1.04 -1.65 0.82
C7 0.43 1.57 0.51
H8 0.99 -0.97 0.71
C9 -0.39 0.48 -0.18
H10 2.40 0.81 -0.03
H11 0.51 1.33 1.58
F12 1.37 -1.03 -1.89
F13 0.92 -2.91 -0.95
H14 1.74 2.00 -1.15
O15 -2.59 1.41 0.33
H16 -0.44 0.70 -1.25
C17 -1.82 0.49 0.35
O18 -1.03 -2.77 1.26
H19 2.37 2.51 0.42
C20 1.82 1.73 -0.10
H21 -0.12 2.50 0.44

Bonds of each atom but hydrogen, with their lengths:
N1: H3 1.01, C6 1.38, C17 1.38
C2: C4 1.51, F5 1.34, F12 1.33, F13 1.33
C4: C2 1.51, C6 1.54, H8 1.08, C9 1.54
F5: C2 1.34
C6: N1 1.38, C4 1.54, O18 1.20
C7: C9 1.53, H11 1.10, C20 1.53, H21 1.08
C9: C4 1.54, C7 1.53, H16 1.09, C17 1.53
F12: C2 1.33
F13: C2 1.33
O15: C17 1.20
C17: N1 1.38, C9 1.53, O15 1.20
O18: C6 1.20
C20: C7 1.53, H10 1.09, H14 1.09, H19 1.09

Double bonds: C6=O18, O15=C17

SMILES: CC[C@@H]1C(=O)NC(=O)[C@H]1C(F)(F)F

Atoms in the order of the SMILES: C20, C7, C9, C17, O15, N1, C6, O18, C4, C2, F5, F12, F13